Calculated bond strengths (isolated molecules, 298.15 K, some bonds left out, machine-learned potential, ±0.5 kcal/mol):

CN(C(N)=O)c1cnc(Cc2cncc3ccccc23)nn1

| bond | radicals formed | bond dissociation enthalpy (kcal/mol) |
| --- | --- | --- |
| C-H | CN(C(N)=O)c1cnc([CH]c2cncc3ccccc23)nn1 + [H] | 83.8 |
| C-N | C[N]c1cnc(Cc2cncc3ccccc23)nn1 + N[C]=O | 84.2 |
| C-N | [CH3] + NC(=O)[N]c1cnc(Cc2cncc3ccccc23)nn1 | 84.6 |
| C-C | CN(C(N)=O)c1cn[c]nn1 + [CH2]c1cncc2ccccc12 | 92.8 |
| C-C | [CH2]c1ncc(N(C)C(N)=O)nn1 + [c]1cncc2ccccc12 | 94.2 |
| C-H | [CH2]N(C(N)=O)c1cnc(Cc2cncc3ccccc23)nn1 + [H] | 96.0 |
| C-N | CN([C]=O)c1cnc(Cc2cncc3ccccc23)nn1 + [NH2] | 97.4 |
| C-H | CN(C(N)=O)c1[c]nc(Cc2cncc3ccccc23)nn1 + [H] | 102.7 |
| C-N | C[N]C(N)=O + [c]1cnc(Cc2cncc3ccccc23)nn1 | 102.9 |
| C-H | CN(C(N)=O)c1cnc(Cc2cn[c]c3ccccc23)nn1 + [H] | 106.1 |
| C-H | CN(C(N)=O)c1cnc(Cc2[c]ncc3ccccc23)nn1 + [H] | 108.9 |
| N-H | CN(C([NH])=O)c1cnc(Cc2cncc3ccccc23)nn1 + [H] | 111.4 |
| C-H | CN(C(N)=O)c1cnc(Cc2cncc3cc[c]cc23)nn1 + [H] | 112.6 |
| C-H | CN(C(N)=O)c1cnc(Cc2cncc3c[c]ccc23)nn1 + [H] | 113.0 |
| C-H | CN(C(N)=O)c1cnc(Cc2cncc3[c]cccc23)nn1 + [H] | 113.3 |
| C-H | CN(C(N)=O)c1cnc(Cc2cncc3ccc[c]c23)nn1 + [H] | 113.4 |

COC(=S)Cc1ccc([N+](=O)[O-])cc1

| bond | radicals formed | bond dissociation enthalpy (kcal/mol) |
| --- | --- | --- |
| C-O | [CH3] + [O]C(=S)Cc1ccc([N+](=O)[O-])cc1 | 63.9 |
| C-N | COC(=S)Cc1cc[c]cc1 + O=[N+][O-] | 73.8 |
| C-C | CO[C]=S + [CH2]c1ccc([N+](=O)[O-])cc1 | 76.7 |
| C-H | COC(=S)[CH]c1ccc([N+](=O)[O-])cc1 + [H] | 82.2 |
| C-C | [CH2]C(=S)OC + O=[N+]([O-])c1cc[c]cc1 | 92.9 |
| C-O | C[O] + O=[N+]([O-])c1ccc(C[C]=S)cc1 | 97.1 |
| C-H | [CH2]OC(=S)Cc1ccc([N+](=O)[O-])cc1 + [H] | 99.7 |
| C-H | COC(=S)Cc1[c]cc([N+](=O)[O-])cc1 + [H] | 113.7 |
| C-H | COC(=S)Cc1c[c]c([N+](=O)[O-])cc1 + [H] | 115.5 |

C=CCNS(=O)(=O)c1cccc(C)c1

| bond | radicals formed | bond dissociation enthalpy (kcal/mol) |
| --- | --- | --- |
| N-S | C=CC[NH] + Cc1cccc([S](=O)=O)c1 | 74.7 |
| C-N | [CH2]C=C + Cc1cccc(S([NH])(=O)=O)c1 | 74.9 |
| C-H | C=C[CH]NS(=O)(=O)c1cccc(C)c1 + [H] | 80.8 |
| C-S | C=CCN[S](=O)=O + Cc1c[c]ccc1 | 85.4 |
| C-H | [CH2]c1cccc(S(=O)(=O)NCC=C)c1 + [H] | 90.0 |
| C-C | [CH]=C + [CH2]NS(=O)(=O)c1cccc(C)c1 | 95.9 |
| N-H | C=CC[N]S(=O)(=O)c1cccc(C)c1 + [H] | 101.5 |
| C-C | C=CCNS(=O)(=O)c1c[c]ccc1 + [CH3] | 104.0 |
| C-H | C=[C]CNS(=O)(=O)c1cccc(C)c1 + [H] | 110.0 |
| C-H | [CH]=CCNS(=O)(=O)c1cccc(C)c1 + [H] | 111.5 |
| C-H | C=CCNS(=O)(=O)c1cc[c]c(C)c1 + [H] | 112.9 |
| C-H | C=CCNS(=O)(=O)c1c[c]cc(C)c1 + [H] | 113.0 |
| C-H | C=CCNS(=O)(=O)c1[c]c(C)ccc1 + [H] | 114.1 |
| C-H | C=CCNS(=O)(=O)c1[c]ccc(C)c1 + [H] | 114.6 |

Cc1ccccc1CCO

| bond | radicals formed | bond dissociation enthalpy (kcal/mol) |
| --- | --- | --- |
| C-C | [CH2]c1ccccc1C + [CH2]O | 74.9 |
| C-H | [CH2]c1ccccc1CCO + [H] | 89.5 |
| C-H | Cc1ccccc1[CH]CO + [H] | 89.9 |
| C-H | Cc1ccccc1C[CH]O + [H] | 94.6 |
| C-O | [CH2]Cc1ccccc1C + [OH] | 95.2 |
| C-C | [CH3] + OCCc1[c]cccc1 | 102.6 |
| C-C | Cc1[c]cccc1 + [CH2]CO | 103.4 |
| O-H | Cc1ccccc1CC[O] + [H] | 105.8 |
| C-H | Cc1[c]cccc1CCO + [H] | 112.4 |
| C-H | Cc1ccc[c]c1CCO + [H] | 112.4 |
| C-H | Cc1c[c]ccc1CCO + [H] | 112.8 |
| C-H | Cc1cc[c]cc1CCO + [H] | 112.9 |

NCC(O)=CC(=O)CCCl

| bond | radicals formed | bond dissociation enthalpy (kcal/mol) |
| --- | --- | --- |
| C-N | [NH2] + [CH2]C(O)=CC(=O)CCCl | 74.3 |
| C-H | N[CH]C(O)=CC(=O)CCCl + [H] | 74.7 |
| C-C | [CH2]C(=O)C=C(O)CN + [CH2]Cl | 82.4 |
| C-Cl | [CH2]CC(=O)C=C(O)CN + [Cl] | 84.3 |
| C-C | NCC(O)=C[C]=O + [CH2]CCl | 87.6 |
| C-H | NCC(O)=CC(=O)[CH]CCl + [H] | 92.7 |
| O-H | NCC([O])=CC(=O)CCCl + [H] | 94.9 |
| C-H | NCC(O)=CC(=O)C[CH]Cl + [H] | 98.0 |
| N-H | [NH]CC(O)=CC(=O)CCCl + [H] | 100.1 |
| C-C | [CH]=C(O)CN + O=[C]CCCl | 109.3 |
| C-H | NCC(O)=[C]C(=O)CCCl + [H] | 116.5 |
| C-O | NC[C]=CC(=O)CCCl + [OH] | 119.0 |

CC(=O)c1cccnc1C(=O)OO

| bond | radicals formed | bond dissociation enthalpy (kcal/mol) |
| --- | --- | --- |
| O-O | CC(=O)c1cccnc1C([O])=O + [OH] | 45.4 |
| C-O | CC(=O)c1cccnc1[C]=O + [O]O | 79.9 |
| C-C | [CH3] + O=[C]c1cccnc1C(=O)OO | 85.8 |
| C-C | C[C]=O + O=C(OO)c1[c]cccn1 | 94.1 |
| C-H | [CH2]C(=O)c1cccnc1C(=O)OO + [H] | 95.7 |
| O-H | CC(=O)c1cccnc1C(=O)O[O] + [H] | 97.3 |
| C-H | CC(=O)c1cc[c]nc1C(=O)OO + [H] | 108.3 |
| C-H | CC(=O)c1[c]ccnc1C(=O)OO + [H] | 111.8 |
| C-H | CC(=O)c1c[c]cnc1C(=O)OO + [H] | 113.8 |

C#CCC=CC=NC(=O)O

| bond | radicals formed | bond dissociation enthalpy (kcal/mol) |
| --- | --- | --- |
| C-H | C#C[CH]C=CC=NC(=O)O + [H] | 76.0 |
| C-N | C#CCC=CC=[N] + O=[C]O | 82.9 |
| C-O | C#CCC=CC=N[C]=O + [OH] | 86.7 |
| C-C | C#C[CH2] + [CH]=CC=NC(=O)O | 91.7 |
| C-H | C#CCC=C[C]=NC(=O)O + [H] | 101.3 |
| C-C | [C]#C + [CH2]C=CC=NC(=O)O | 105.8 |
| O-H | C#CCC=CC=NC([O])=O + [H] | 108.9 |
| C-C | [CH]=CCC#C + [CH]=NC(=O)O | 109.5 |
| C-H | C#CC[C]=CC=NC(=O)O + [H] | 110.6 |
| C-H | C#CCC=[C]C=NC(=O)O + [H] | 113.8 |
| C-H | [C]#CCC=CC=NC(=O)O + [H] | 133.7 |

CN(CS)C(=O)CC1CC1

| bond | radicals formed | bond dissociation enthalpy (kcal/mol) |
| --- | --- | --- |
| C-S | [CH2]N(C)C(=O)CC1CC1 + [SH] | 69.7 |
| C-C | CN([C]=O)CS + [CH2]C1CC1 | 83.5 |
| C-N | C[N]C(=O)CC1CC1 + [CH2]S | 84.8 |
| S-H | CN(C[S])C(=O)CC1CC1 + [H] | 88.6 |
| C-N | [CH3] + O=C(CC1CC1)[N]CS | 89.2 |
| C-H | CN(CS)C(=O)[CH]C1CC1 + [H] | 90.8 |
| C-N | C[N]CS + O=[C]CC1CC1 | 91.4 |
| C-H | [CH2]N(CS)C(=O)CC1CC1 + [H] | 93.2 |
| C-H | CN([CH]S)C(=O)CC1CC1 + [H] | 94.9 |
| C-C | [CH2]C(=O)N(C)CS + [CH]1CC1 | 94.9 |
| C-H | CN(CS)C(=O)C[C]1CC1 + [H] | 105.6 |
| C-H | CN(CS)C(=O)CC1[CH]C1 + [H] | 108.8 |